## Geometry and vibrations (computed, gas phase, Å, at the energy minimum)

### O=C[C@@H](S)/C=C\C(F)F, C5H6F2OS

15
C5H6F2OS
C -0.9283 -0.1799 -0.3169
H 1.7357 0.6159 1.7943
H -3.0511 -0.5067 -0.8323
C -2.4137 -0.0033 -0.0880
H -0.7306 -1.2355 -0.5017
C 1.2193 0.1720 0.9549
F 3.2791 -0.8581 0.6030
F 1.5333 -1.7799 -0.3390
S -0.5742 0.5911 -1.9393
H -0.6298 0.9515 1.5291
H -0.8519 1.8420 -1.5500
C 2.0924 -0.5829 0.0053
O -2.8844 0.6604 0.8007
H 2.2956 -0.0459 -0.9207
C -0.0917 0.3592 0.8005

Frequencies (harmonic, cm-1): 25, 47, 84, 126, 212, 226, 271, 296, 345, 403, 496, 573, 618, 715, 735, 755, 891, 935, 992, 1014, 1041, 1080, 1139, 1157, 1225, 1244, 1298, 1367, 1398, 1412, 1445, 1708, 1777, 2694, 2972, 3094, 3096, 3184, 3204
Zero-point energy: 270.9 kJ/mol
Entropy at 298.15 K (vibrations below 60 cm^-1 counted as 60): 414.6 J/(mol K)
Rotational constants (GHz): 2.381, 0.756, 0.657

### CO/C(CC(C)(C)C)=N/CCc1ccccc1, C15H23NO

40
C15H23NO
H -1.9304 2.9702 -2.6134
H -2.2620 -2.9602 0.9126
C 3.7104 -0.3689 -0.4880
H 1.0911 2.7582 2.0690
H -3.3305 -2.7581 -0.4813
H -3.2499 -0.3149 -0.1581
C -2.2075 -0.3650 0.1626
H -2.6269 -1.2393 -2.4151
C 2.6329 -0.1962 1.6592
N -0.8417 1.6941 0.6466
C -1.5288 -1.5460 -0.5655
H -1.0412 1.6741 2.7058
C 2.2719 1.5026 0.0058
H 1.2963 1.4516 3.2367
H 1.7989 2.4272 -0.2960
H -1.2051 -2.2809 -2.5633
C -1.4987 2.7503 -1.6425
H -2.2056 -0.5689 1.2330
H 3.2964 1.2307 -1.8586
C -0.0702 -1.6781 -0.1379
C 2.0164 0.9962 1.2808
O -2.0201 1.4778 -1.2761
H -1.7807 3.5071 -0.9138
C -2.2865 -2.8118 -0.1682
H 3.9418 -1.7996 1.0959
H 0.0132 -1.8594 0.9351
H -1.8370 -3.6869 -0.6392
H -0.4528 0.1400 2.0588
C -1.6059 0.9927 -0.0812
H 2.4487 -0.5978 2.6483
C -1.5985 -1.3838 -2.0824
C -0.3983 1.2257 1.9438
H 0.3969 -2.5187 -0.6537
C 1.0416 1.6768 2.1995
H -0.4124 2.7161 -1.7043
C 3.1105 0.8257 -0.8733
C 3.4735 -0.8762 0.7847
H 4.3619 -0.8957 -1.1710
H 0.5035 -0.7809 -0.3737
H -1.0150 -0.5301 -2.4214

Frequencies (harmonic, cm-1): 29, 38, 46, 65, 84, 104, 137, 145, 196, 214, 226, 245, 266, 278, 290, 304, 318, 352, 360, 390, 402, 412, 431, 440, 487, 510, 579, 604, 629, 686, 711, 767, 779, 783, 830, 859, 895, 916, 931, 947, 953, 960, 964, 974, 986, 1003, 1019, 1035, 1050, 1056, 1059, 1089, 1104, 1110, 1171, 1182, 1184, 1198, 1210, 1227, 1233, 1240, 1262, 1279, 1300, 1333, 1336, 1357, 1363, 1368, 1392, 1402, 1406, 1432, 1474, 1482, 1485, 1486, 1487, 1488, 1489, 1491, 1496, 1509, 1512, 1513, 1520, 1533, 1631, 1653, 1730, 3014, 3021, 3024, 3031, 3043, 3050, 3050, 3062, 3095, 3098, 3098, 3100, 3105, 3105, 3110, 3126, 3126, 3160, 3164, 3177, 3186, 3194, 3204
Zero-point energy: 928.6 kJ/mol
Entropy at 298.15 K (vibrations below 60 cm^-1 counted as 60): 562.5 J/(mol K)
Rotational constants (GHz): 0.590, 0.354, 0.301

### CO/C(CC(C)(C)C)=N\CCc1ccccc1, C15H23NO

40
C15H23NO
H -0.4799 2.3160 -1.2031
C -2.7142 -2.5480 1.6955
H 1.5811 0.6751 3.0671
H -0.5517 0.6218 -1.6187
C -2.4400 0.8945 0.1455
C 2.1532 0.1221 -1.7063
H 2.1260 1.9548 -3.7107
H 0.7367 -2.1718 0.0133
H -1.1484 -3.1530 -1.2452
H -3.3665 -3.3966 -0.1687
C 1.1777 1.8647 -3.1798
C 0.0377 1.3607 -1.0654
C 0.7447 0.2974 2.4793
C -0.3925 -1.8602 1.8075
H 0.6644 2.8260 -3.2408
H -2.4103 -0.0900 -0.3216
C -1.6482 -2.0014 2.3999
C 2.2713 2.5405 -1.0549
N 0.9553 0.7047 1.0998
H -3.2886 0.9407 0.8204
H 1.7497 3.5000 -1.0608
H -0.1806 0.6882 2.9042
C -2.5407 -2.9642 0.3784
H -1.7890 -1.6808 3.4248
H 1.6946 -1.6009 2.1673
C -0.2314 -2.2768 0.4859
H 2.4976 2.2740 -0.0261
H 0.6931 -1.5214 3.6150
H 2.3651 -0.1902 -0.6874
H 0.5698 1.1203 -3.6975
C -1.2954 -2.8263 -0.2247
C -0.0506 1.0137 0.3960
H -2.5439 1.6675 -0.6151
H 3.0944 0.2099 -2.2517
C 0.7464 -1.2347 2.5633
H 3.2077 2.6666 -1.6005
H 1.5552 -0.6503 -2.1959
C 1.4207 1.4626 -1.7235
O -1.2933 1.1007 0.9606
H -3.6774 -2.6558 2.1748

Frequencies (harmonic, cm-1): 32, 50, 52, 73, 81, 85, 107, 139, 174, 209, 226, 241, 257, 268, 285, 292, 322, 342, 359, 390, 409, 412, 420, 444, 498, 518, 570, 628, 630, 650, 711, 764, 771, 783, 811, 861, 900, 916, 932, 944, 956, 964, 967, 976, 987, 1002, 1019, 1047, 1049, 1051, 1066, 1082, 1107, 1128, 1161, 1171, 1181, 1198, 1205, 1218, 1231, 1233, 1261, 1274, 1297, 1332, 1333, 1356, 1367, 1379, 1392, 1396, 1401, 1426, 1460, 1481, 1484, 1485, 1488, 1493, 1499, 1506, 1509, 1513, 1514, 1516, 1532, 1532, 1630, 1652, 1738, 3007, 3019, 3021, 3027, 3036, 3041, 3046, 3047, 3087, 3089, 3092, 3094, 3100, 3104, 3113, 3141, 3143, 3152, 3166, 3172, 3184, 3191, 3203
Zero-point energy: 927.6 kJ/mol
Entropy at 298.15 K (vibrations below 60 cm^-1 counted as 60): 567.7 J/(mol K)
Rotational constants (GHz): 0.765, 0.313, 0.295

### CSc1ccc(C(N)=O)nc1, C7H8N2OS

19
C7H8N2OS
H 2.0407 1.5954 2.6897
H 3.6910 2.0381 2.2977
C -2.9245 -1.6081 -1.7502
C 0.9836 0.1082 -0.7376
H 1.7504 0.1263 -1.4972
C -0.2833 -0.4063 -0.9798
N 2.8063 1.6437 2.0423
H -3.9256 -2.0120 -1.8773
O 3.5020 1.1890 -0.0715
H -1.5293 0.1664 2.1099
C 1.2724 0.6149 0.5195
C -1.2196 -0.3951 0.0506
C -0.8269 0.1413 1.2854
H -2.7724 -0.8041 -2.4664
H -0.5259 -0.8048 -1.9534
S -2.8608 -0.9984 -0.0628
N 0.3816 0.6338 1.5205
H -2.1988 -2.4025 -1.9086
C 2.6391 1.1743 0.7891

Frequencies (harmonic, cm-1): 45, 74, 86, 149, 230, 234, 269, 294, 294, 365, 414, 482, 486, 520, 632, 645, 657, 714, 750, 799, 807, 870, 940, 977, 990, 995, 1038, 1098, 1121, 1142, 1190, 1276, 1322, 1357, 1390, 1415, 1478, 1494, 1507, 1594, 1604, 1627, 1762, 3048, 3139, 3153, 3165, 3209, 3225, 3600, 3749
Zero-point energy: 379.3 kJ/mol
Entropy at 298.15 K (vibrations below 60 cm^-1 counted as 60): 428.0 J/(mol K)
Rotational constants (GHz): 3.123, 0.467, 0.407

### CC[C@@H]1Cc2[nH]nc(CCc3ccccc3C(N)=O)c2C1, C17H21N3O

42
C17H21N3O
H -0.2161 1.2458 2.6249
H -1.7333 4.8614 2.1182
H -3.2567 3.0142 1.4470
H -1.2542 4.2298 0.5440
H -2.3406 2.5515 2.8675
C -1.7451 -0.8004 1.0845
H 0.0563 -3.1899 -0.9403
H 3.5112 -1.9258 -0.0367
H -3.2287 0.3200 2.1502
H -1.6457 1.7698 0.0133
C 1.9726 -0.9287 -1.1215
C 1.2098 -1.1751 -2.2709
C 1.1957 1.1938 -2.7993
N -1.7566 -2.1275 0.8730
H -0.3416 3.7918 1.9848
C 2.3520 0.3924 -0.8544
H 0.2898 -0.3375 -4.0023
H 0.4553 1.5376 1.0192
C -0.3512 1.0420 1.5578
C 0.7889 -2.5286 -2.7832
H -3.4735 0.3425 0.4024
C -1.7466 1.5401 1.0784
N 0.2919 -3.4224 -1.8959
C 1.7873 -1.8040 1.2430
H 2.2180 -0.9262 1.7262
O 0.8781 -2.7814 -3.9746
H 0.8937 2.0031 -3.4487
H -2.5299 -2.7373 0.6870
C 0.3056 -1.6158 1.1817
H 2.9703 0.5895 0.0131
C -0.4437 -0.4290 1.2882
H -0.0398 -4.2879 -2.2828
C -2.7153 0.3270 1.1844
C 1.9651 1.4458 -1.6665
H 2.0270 -2.6665 1.8649
C 2.4268 -1.9886 -0.1472
C 0.8448 -0.1101 -3.1034
C -2.2503 2.7779 1.8011
C -1.3439 3.9850 1.6029
H 2.2725 2.4547 -1.4271
N -0.5037 -2.6505 0.9205
H 2.2040 -2.9825 -0.5234

Frequencies (harmonic, cm-1): 6, 28, 46, 70, 82, 85, 109, 123, 157, 169, 203, 232, 238, 254, 264, 297, 342, 353, 366, 403, 410, 433, 468, 490, 506, 510, 542, 557, 578, 624, 628, 664, 678, 722, 730, 753, 763, 767, 781, 788, 806, 820, 840, 887, 923, 932, 951, 974, 978, 980, 1001, 1003, 1018, 1063, 1073, 1086, 1101, 1112, 1124, 1137, 1153, 1162, 1171, 1176, 1183, 1202, 1221, 1231, 1238, 1259, 1283, 1307, 1311, 1321, 1330, 1351, 1363, 1366, 1375, 1393, 1398, 1418, 1424, 1481, 1487, 1490, 1492, 1500, 1508, 1509, 1514, 1525, 1529, 1569, 1610, 1619, 1646, 1651, 1732, 3013, 3018, 3023, 3031, 3036, 3047, 3055, 3060, 3093, 3097, 3098, 3110, 3118, 3139, 3161, 3183, 3197, 3209, 3477, 3678, 3687
Zero-point energy: 939.4 kJ/mol
Entropy at 298.15 K (vibrations below 60 cm^-1 counted as 60): 587.8 J/(mol K)
Rotational constants (GHz): 0.450, 0.242, 0.203

### O=S(=O)(c1ccccc1CNc1cccnn1)C1CCCC1, C16H19N3O2S

41
C16H19N3O2S
H -1.3860 -2.5688 1.5688
C 1.7437 -0.0433 -4.3894
H 2.9290 1.6239 -3.7203
C 1.4422 -0.5143 -2.9654
H -1.7153 0.2690 -0.5875
H 1.0596 2.7662 -2.6927
C -0.3792 -0.9719 0.5804
C 0.6060 0.6306 -2.3619
H 0.8789 -0.2146 -5.0340
H -1.2819 1.6329 1.2489
C 0.8830 -0.4939 0.1897
C -2.2315 0.5220 2.6617
C 1.9715 -2.4319 1.1160
N -1.8797 0.8312 1.3763
H 0.9238 -1.4691 -2.9143
O 0.1715 2.0077 -0.1873
C -3.0381 -0.1582 5.1034
C -2.1576 1.5093 3.6683
C -2.5728 1.1527 4.9192
H 2.5955 -0.5612 -4.8259
C 0.8355 1.8688 -3.2661
H -0.0780 2.0600 -3.8281
H -3.3835 -0.5062 6.0660
C 2.0468 -1.2123 0.4564
N -2.6713 -0.7141 2.9014
S 1.0957 1.0252 -0.6961
C -0.4252 -2.2021 1.2366
H 2.3798 -0.6102 -2.4162
H 1.9560 2.0128 -5.1419
H -2.5020 -0.9119 0.4572
C -1.6755 -0.2100 0.3874
H 2.8741 -2.9866 1.3272
H -0.4506 0.3754 -2.2977
H -2.5479 1.8496 5.7443
H -1.7899 2.4996 3.4381
H 2.9968 -0.7983 0.1522
H 0.6618 -3.8748 2.0138
N -3.0822 -1.0496 4.1301
C 1.9679 1.4547 -4.2075
C 0.7321 -2.9270 1.4993
O 2.4968 1.3388 -0.7104

Frequencies (harmonic, cm-1): 24, 34, 43, 49, 52, 72, 79, 123, 153, 178, 217, 221, 242, 259, 281, 290, 327, 342, 381, 384, 443, 447, 475, 522, 528, 540, 561, 566, 600, 621, 627, 636, 662, 693, 736, 753, 758, 782, 820, 830, 838, 843, 886, 909, 922, 923, 929, 937, 952, 972, 988, 999, 1014, 1030, 1034, 1053, 1055, 1063, 1082, 1098, 1110, 1130, 1147, 1152, 1180, 1181, 1187, 1200, 1214, 1220, 1238, 1264, 1269, 1290, 1301, 1314, 1326, 1333, 1340, 1347, 1354, 1358, 1368, 1389, 1428, 1475, 1477, 1487, 1489, 1495, 1498, 1510, 1517, 1537, 1605, 1617, 1640, 1646, 3041, 3057, 3061, 3065, 3090, 3096, 3109, 3113, 3122, 3126, 3144, 3187, 3188, 3197, 3201, 3209, 3212, 3216, 3591
Zero-point energy: 882.5 kJ/mol
Entropy at 298.15 K (vibrations below 60 cm^-1 counted as 60): 598.1 J/(mol K)
Rotational constants (GHz): 0.563, 0.154, 0.137